Calculated reaction enthalpies from bond strengths (gas phase, 298.15 K, bond dissociation enthalpies in kcal/mol, machine-learned potential, ±0.6 kcal/mol):

NCc1cccc(NC(=O)CBr)c1 + OO (hydrogen peroxide) → NCO + O=C(CBr)Nc1cccc(O)c1; broken C-C in NCc1cccc(NC(=O)CBr)c1 95.7, O-O in OO (hydrogen peroxide) 50.1; formed C-O in NCO 92.4, C-O in O=C(CBr)Nc1cccc(O)c1 112.3; ΔH 145.8 - 204.7 = -58.9 kcal/mol